Conformers, computed (gas phase, atoms numbered as in the SMILES, hydrogens last, ±0.004 eV)

COc1ccc(/C(O)=C/C(=O)CC(C)=O)cc1:

conformer: shape | ΔE (eV)
1: C1-O2-C3-C4 -1°; C5-C6-C7-O8 7°; C6-C7-O8-H23 -179°; C7-C9-C10-O11 0°; C9-C10-C12-C13 75°; hydrogen bond O8-H···O11 1.62 Å | 0.000
2: C1-O2-C3-C4 1°; C5-C6-C7-O8 167°; C6-C7-O8-H23 -180°; C7-C9-C10-O11 0°; C9-C10-C12-C13 68°; hydrogen bond O8-H···O11 1.63 Å | 0.002
3: C1-O2-C3-C4 1°; C5-C6-C7-O8 15°; C6-C7-O8-H23 -179°; C7-C9-C10-O11 0°; C9-C10-C12-C13 84°; hydrogen bond O8-H···O11 1.62 Å | 0.003
4: C1-O2-C3-C4 179°; C5-C6-C7-O8 15°; C6-C7-O8-H23 -179°; C7-C9-C10-O11 0°; C9-C10-C12-C13 162°; hydrogen bond O8-H···O11 1.63 Å | 0.058
5: C1-O2-C3-C4 -180°; C5-C6-C7-O8 11°; C6-C7-O8-H23 -179°; C7-C9-C10-O11 -1°; C9-C10-C12-C13 171°; hydrogen bond O8-H···O11 1.62 Å | 0.062

CSCOCCc1cncc2cnccc12:

1: C1-S2-C3-O4 -65°; S2-C3-O4-C5 -73°; C3-O4-C5-C6 166°; O4-C5-C6-C7 -68°; C5-C6-C7-C8 -93° | 0.000
2: C1-S2-C3-O4 68°; S2-C3-O4-C5 74°; C3-O4-C5-C6 -173°; O4-C5-C6-C7 178°; C5-C6-C7-C8 102° | 0.048
3: C1-S2-C3-O4 -66°; S2-C3-O4-C5 -70°; C3-O4-C5-C6 -179°; O4-C5-C6-C7 178°; C5-C6-C7-C8 100° | 0.059
4: C1-S2-C3-O4 65°; S2-C3-O4-C5 71°; C3-O4-C5-C6 178°; O4-C5-C6-C7 -64°; C5-C6-C7-C8 99° | 0.060
5: C1-S2-C3-O4 -67°; S2-C3-O4-C5 176°; C3-O4-C5-C6 -172°; O4-C5-C6-C7 65°; C5-C6-C7-C8 93° | 0.079